Distorted molecules: computed forces (kJ/mol/Å, ±0.9) and positions (Å); atoms in the order of the SMILES, hydrogens last

# CS(=O)(=O)COCCc1ccccc1

Energy above the relaxed shape: 136.7 kJ/mol

C1: force (-4.5, 1.5, -1.0); at (1.930, 1.212, -0.249)
S2: force (1.9, -1.8, -1.4); at (2.608, -0.306, 0.338)
O3: force (-0.4, 0.1, -0.8); at (1.980, -0.615, 1.593)
O4: force (-1.6, -0.2, 0.9); at (4.039, -0.259, 0.245)
C5: force (-0.4, 0.5, 2.0); at (2.052, -1.501, -0.892)
O6: force (0.0, -1.1, 0.1); at (0.682, -1.439, -1.114)
C7: force (1.1, 2.3, 2.3); at (-0.110, -2.178, -0.180)
C8: force (-4.9, -1.5, -14.8); at (-1.531, -1.663, -0.293)
C9: force (-0.3, -86.7, -38.7); at (-1.620, -0.199, 0.044)
C10: force (-15.7, -421.0, -231.6); at (-1.393, 0.241, 1.349)
C11: force (191.4, 330.5, 1083.7); at (-1.462, 1.532, 1.454)
C12: force (-99.6, 221.8, -425.4); at (-1.686, 2.533, 0.663)
C13: force (-20.8, 49.1, -87.4); at (-1.915, 2.106, -0.640)
C14: force (-0.5, -1.2, -5.8); at (-1.880, 0.749, -0.944)
H15: force (0.2, -0.6, 0.3); at (2.354, 1.438, -1.224)
H16: force (0.6, 0.5, 1.2); at (2.225, 1.964, 0.478)
H17: force (3.6, 0.1, -0.8); at (0.846, 1.123, -0.292)
H18: force (-0.2, 0.8, -0.3); at (2.401, -2.470, -0.519)
H19: force (0.6, 0.2, -0.4); at (2.570, -1.254, -1.817)
H20: force (0.2, -1.0, -1.7); at (0.272, -2.028, 0.830)
H21: force (-0.5, -0.1, 0.5); at (-0.055, -3.242, -0.431)
H22: force (0.2, -2.8, 1.0); at (-1.893, -1.834, -1.308)
H23: force (0.3, 0.6, -0.3); at (-2.157, -2.248, 0.384)
H24: force (-0.3, 38.9, 13.2); at (-1.173, -0.479, 2.126)
H25: force (-56.2, -99.0, -315.1); at (-1.245, 1.918, 2.673)
H26: force (7.8, -25.0, 30.5); at (-1.712, 3.587, 0.903)
H27: force (-2.0, -5.2, -11.7); at (-2.118, 2.828, -1.419)
H28: force (0.2, 0.3, 1.4); at (-2.048, 0.420, -1.962)

# COP(=O)(OC)O/C=C/CC(F)(F)F

Energy above the relaxed shape: 41.8 kJ/mol

C1: force (340.9, 63.7, -3.1); at (-3.511, -0.567, 1.960)
O2: force (-72.7, -56.2, 44.0); at (-2.361, -0.803, 1.045)
P3: force (-123.9, 134.4, 46.3); at (-1.616, 0.386, 0.379)
O4: force (-19.2, -50.0, -37.3); at (-1.194, 1.487, 1.256)
O5: force (67.7, -25.7, 77.9); at (-2.640, 0.793, -0.776)
C6: force (80.6, 15.0, -96.0); at (-2.364, 2.005, -1.467)
O7: force (43.2, -44.1, -46.5); at (-0.448, -0.303, -0.385)
C8: force (-105.3, 68.4, 32.6); at (0.828, -0.300, 0.139)
C9: force (-9.7, -159.6, -163.3); at (1.742, -1.072, -0.368)
C10: force (186.9, -177.0, 123.4); at (3.105, -1.085, 0.121)
C11: force (-31.0, -65.7, 45.1); at (4.121, -0.615, -0.895)
F12: force (83.7, -7.1, 44.2); at (5.344, -0.682, -0.402)
F13: force (-33.9, 84.3, -29.9); at (3.930, 0.629, -1.275)
F14: force (-11.4, -29.4, -64.5); at (4.100, -1.385, -1.976)
H15: force (-186.6, 77.8, -125.3); at (-4.303, -0.231, 1.403)
H16: force (-16.2, -96.3, 58.1); at (-3.705, -1.495, 2.412)
H17: force (-45.9, -16.5, 24.1); at (-3.140, 0.192, 2.647)
H18: force (-4.4, -7.7, 27.0); at (-2.213, 2.848, -0.802)
H19: force (-83.5, 3.9, 46.8); at (-1.443, 1.894, -2.100)
H20: force (-0.1, 4.9, -15.2); at (-3.226, 2.188, -2.094)
H21: force (3.8, 26.0, 27.1); at (0.980, 0.385, 0.949)
H22: force (4.2, 48.7, 47.3); at (1.492, -1.753, -1.199)
H23: force (2.4, 22.4, 14.8); at (3.222, -0.462, 0.998)
H24: force (-70.0, 185.9, -77.9); at (3.463, -2.155, 0.462)